**Computed electron affinities of radicals (isolated molecules, 298.15 K, ±1.8 kJ/mol)**

radical	anion	electron affinity (kJ/mol)
[CH2]C(=O)OC(C)F	[CH2-]C(=O)OC(C)F	201.3